## Calculated enthalpies of isomers of C8H15O2P (gas phase, 298.15 K, machine-learned potential, ±0.9 kJ/mol)

{"isomer": "CC(=O)C[C@@H](O)/C=C\\P(C)C", "relative_enthalpy_kj_per_mol": 5.1}
{"isomer": "CC(=O)C[C@@H](O)/C=C/P(C)C", "relative_enthalpy_kj_per_mol": 0.0}